Reaction energies, calculated (isolated molecules, 298.15 K, ±3 kJ/mol):

reaction	type	reaction enthalpy (kJ/mol)
CC(=O)NC1CCN(C)C1 + ClCl → CC(=O)NC1CN(C)CC1Cl + Cl	chlorination of a saturated carbon	-124